## Proton affinities, computed (isolated molecules, 298.15 K, machine-learned potential, ±0.5 kcal/mol)

### COc1cnc(NO)o1

ion formed	atom	proton affinity (kcal/mol)
COc1c[nH+]c(NO)o1	N	222.6
COc1cnc([NH2+]O)o1	N	196.8
C[OH+]c1cnc(NO)o1	O	174.5

### COc1cncn1C

ion formed	atom	proton affinity (kcal/mol)
COc1c[nH+]cn1C	N	234.4
C[OH+]c1cncn1C	O	177.5

### COc1cncnn1

ion formed	atom	proton affinity (kcal/mol)
COc1cnc[nH+]n1	N	212.9
COc1cncn[nH+]1	N	208.5
COc1c[nH+]cnn1	N	202.6
C[OH+]c1cncnn1	O	169.2

### COc1cnnc(F)n1

ion formed	atom	proton affinity (kcal/mol)
COc1cn[nH+]c(F)n1	N	211.2
COc1c[nH+]nc(F)n1	N	206.0
COc1cnnc(F)[nH+]1	N	191.8
C[OH+]c1cnnc(F)n1	O	160.4

### COc1cnno1

ion formed	atom	proton affinity (kcal/mol)
COc1c[nH+]no1	N	198.0
COc1cn[nH+]o1	N	193.7

### COc1cnns1

ion formed	atom	proton affinity (kcal/mol)
COc1c[nH+]ns1	N	212.2
COc1cn[nH+]s1	N	209.4
C[OH+]c1cnns1	O	164.3

### COc1cnoc1

ion formed	atom	proton affinity (kcal/mol)
COc1c[nH+]oc1	N	205.0
C[OH+]c1cnoc1	O	171.9

### COc1cnoc1Cl

ion formed	atom	proton affinity (kcal/mol)
COc1c[nH+]oc1Cl	N	202.9
C[OH+]c1cnoc1Cl	O	172.9